Computed bond dissociation enthalpy by substituent (isolated molecules, 298.15 K, ±2 kJ/mol)

substituent	molecule	product	bond dissociation enthalpy (kJ/mol)
carbamoyl	NC(=O)c1cccc(C(=O)OCC(=O)O)c1	NC(=O)c1[c]c(C(=O)OCC(=O)O)ccc1 + [H]	469.1
tert-butyl	CC(C)(C)c1cccc(C(=O)OCC(=O)O)c1	CC(C)(C)c1[c]c(C(=O)OCC(=O)O)ccc1 + [H]	470.2
dimethylamino	CN(C)c1cccc(C(=O)OCC(=O)O)c1	CN(C)c1[c]c(C(=O)OCC(=O)O)ccc1 + [H]	470.6
isopropyl	CC(C)c1cccc(C(=O)OCC(=O)O)c1	CC(C)c1[c]c(C(=O)OCC(=O)O)ccc1 + [H]	472.8
acetyl	CC(=O)c1cccc(C(=O)OCC(=O)O)c1	CC(=O)c1[c]c(C(=O)OCC(=O)O)ccc1 + [H]	472.9
cyclopropyl	O=C(O)COC(=O)c1cccc(C2CC2)c1	O=C(O)COC(=O)c1[c]c(C2CC2)ccc1 + [H]	473.1
vinyl	C=Cc1cccc(C(=O)OCC(=O)O)c1	C=Cc1[c]c(C(=O)OCC(=O)O)ccc1 + [H]	473.6
methylthio	CSc1cccc(C(=O)OCC(=O)O)c1	CSc1[c]c(C(=O)OCC(=O)O)ccc1 + [H]	474.1
ethyl	CCc1cccc(C(=O)OCC(=O)O)c1	CCc1[c]c(C(=O)OCC(=O)O)ccc1 + [H]	475.3
methyl	Cc1cccc(C(=O)OCC(=O)O)c1	Cc1[c]c(C(=O)OCC(=O)O)ccc1 + [H]	475.3
aminomethyl	NCc1cccc(C(=O)OCC(=O)O)c1	NCc1[c]c(C(=O)OCC(=O)O)ccc1 + [H]	475.5
H	O=C(O)COC(=O)c1ccccc1	O=C(O)COC(=O)c1[c]cccc1 + [H]	475.9
mercapto	O=C(O)COC(=O)c1cccc(S)c1	O=C(O)COC(=O)c1[c]c(S)ccc1 + [H]	476.8
methoxy	COc1cccc(C(=O)OCC(=O)O)c1	COc1[c]c(C(=O)OCC(=O)O)ccc1 + [H]	476.9
amino	Nc1cccc(C(=O)OCC(=O)O)c1	Nc1[c]c(C(=O)OCC(=O)O)ccc1 + [H]	478.9
hydroxy	O=C(O)COC(=O)c1cccc(O)c1	O=C(O)COC(=O)c1[c]c(O)ccc1 + [H]	479.9
hydroxymethyl	O=C(O)COC(=O)c1cccc(CO)c1	O=C(O)COC(=O)c1[c]c(CO)ccc1 + [H]	480.0
acetoxy	CC(=O)Oc1cccc(C(=O)OCC(=O)O)c1	CC(=O)Oc1[c]c(C(=O)OCC(=O)O)ccc1 + [H]	480.2
methoxycarbonyl	COC(=O)c1cccc(C(=O)OCC(=O)O)c1	COC(=O)c1[c]c(C(=O)OCC(=O)O)ccc1 + [H]	480.3
carboxy	O=C(O)COC(=O)c1cccc(C(=O)O)c1	O=C(O)COC(=O)c1[c]c(C(=O)O)ccc1 + [H]	481.0
ethynyl	C#Cc1cccc(C(=O)OCC(=O)O)c1	C#Cc1[c]c(C(=O)OCC(=O)O)ccc1 + [H]	481.4
bromo	O=C(O)COC(=O)c1cccc(Br)c1	O=C(O)COC(=O)c1[c]c(Br)ccc1 + [H]	481.5
trifluoromethyl	O=C(O)COC(=O)c1cccc(C(F)(F)F)c1	O=C(O)COC(=O)c1[c]c(C(F)(F)F)ccc1 + [H]	481.6
acetamido	CC(=O)Nc1cccc(C(=O)OCC(=O)O)c1	CC(=O)Nc1[c]c(C(=O)OCC(=O)O)ccc1 + [H]	482.0
methylsulfonyl	CS(=O)(=O)c1cccc(C(=O)OCC(=O)O)c1	CS(=O)(=O)c1[c]c(C(=O)OCC(=O)O)ccc1 + [H]	482.7
chloro	O=C(O)COC(=O)c1cccc(Cl)c1	O=C(O)COC(=O)c1[c]c(Cl)ccc1 + [H]	483.5
formyl	O=Cc1cccc(C(=O)OCC(=O)O)c1	O=Cc1[c]c(C(=O)OCC(=O)O)ccc1 + [H]	483.8
cyano	N#Cc1cccc(C(=O)OCC(=O)O)c1	N#Cc1[c]c(C(=O)OCC(=O)O)ccc1 + [H]	483.9
fluoro	O=C(O)COC(=O)c1cccc(F)c1	O=C(O)COC(=O)c1[c]c(F)ccc1 + [H]	487.0
nitro	O=C(O)COC(=O)c1cccc([N+](=O)[O-])c1	O=C(O)COC(=O)c1[c]c([N+](=O)[O-])ccc1 + [H]	488.3

substituent	molecule	product	bond dissociation enthalpy (kJ/mol)
aminomethyl	NCc1cccc(S)n1	NCc1cc[c]c(S)n1 + [H]	474.7
H	Sc1ccccn1 (2-mercaptopyridine)	Sc1[c]cccn1 + [H]	474.9
methoxycarbonyl	COC(=O)c1cccc(S)n1	COC(=O)c1cc[c]c(S)n1 + [H]	476.1
isopropyl	CC(C)c1cccc(S)n1	CC(C)c1cc[c]c(S)n1 + [H]	476.3
ethyl	CCc1cccc(S)n1	CCc1cc[c]c(S)n1 + [H]	476.4
acetyl	CC(=O)c1cccc(S)n1	CC(=O)c1cc[c]c(S)n1 + [H]	476.5
tert-butyl	CC(C)(C)c1cccc(S)n1	CC(C)(C)c1cc[c]c(S)n1 + [H]	476.5
benzyl	Sc1cccc(Cc2ccccc2)n1	Sc1[c]ccc(Cc2ccccc2)n1 + [H]	476.6
formyl	O=Cc1cccc(S)n1	O=Cc1cc[c]c(S)n1 + [H]	476.7
ethynyl	C#Cc1cccc(S)n1	C#Cc1cc[c]c(S)n1 + [H]	476.7
vinyl	C=Cc1cccc(S)n1	C=Cc1cc[c]c(S)n1 + [H]	476.9
phenyl	Sc1cccc(-c2ccccc2)n1	Sc1[c]ccc(-c2ccccc2)n1 + [H]	477.0
carbamoyl	NC(=O)c1cccc(S)n1	NC(=O)c1cc[c]c(S)n1 + [H]	477.1
cyclopropyl	Sc1cccc(C2CC2)n1	Sc1[c]ccc(C2CC2)n1 + [H]	477.5
trifluoromethyl	FC(F)(F)c1cccc(S)n1	FC(F)(F)c1cc[c]c(S)n1 + [H]	477.7
methylsulfonyl	CS(=O)(=O)c1cccc(S)n1	CS(=O)(=O)c1cc[c]c(S)n1 + [H]	477.7
cyano	N#Cc1cccc(S)n1	N#Cc1cc[c]c(S)n1 + [H]	477.7
carboxy	O=C(O)c1cccc(S)n1	O=C(O)c1cc[c]c(S)n1 + [H]	478.8
hydroxymethyl	OCc1cccc(S)n1	OCc1cc[c]c(S)n1 + [H]	478.9
bromo	Sc1cccc(Br)n1	Sc1[c]ccc(Br)n1 + [H]	479.0
methylthio	CSc1cccc(S)n1	CSc1cc[c]c(S)n1 + [H]	479.0
mercapto	Sc1cccc(S)n1	Sc1[c]ccc(S)n1 + [H]	479.2
chloro	Sc1cccc(Cl)n1	Sc1[c]ccc(Cl)n1 + [H]	479.6
nitro	O=[N+]([O-])c1cccc(S)n1	O=[N+]([O-])c1cc[c]c(S)n1 + [H]	479.6
acetoxy	CC(=O)Oc1cccc(S)n1	CC(=O)Oc1cc[c]c(S)n1 + [H]	479.9
acetamido	CC(=O)Nc1cccc(S)n1	CC(=O)Nc1cc[c]c(S)n1 + [H]	480.2
amino	Nc1cccc(S)n1	Nc1cc[c]c(S)n1 + [H]	481.2
dimethylamino	CN(C)c1cccc(S)n1	CN(C)c1cc[c]c(S)n1 + [H]	481.4
methoxy	COc1cccc(S)n1	COc1cc[c]c(S)n1 + [H]	481.6
fluoro	Fc1cccc(S)n1	Fc1cc[c]c(S)n1 + [H]	481.9
hydroxy	Oc1cccc(S)n1	Oc1cc[c]c(S)n1 + [H]	482.2